## Bond dissociation enthalpy by substituent, computed (gas phase, 298.15 K, ±0.5 kcal/mol)

substituent,molecule,product,bond dissociation enthalpy (kcal/mol)
vinyl,C=CCOc1cccc(N)c1,C=C[CH]Oc1cccc(N)c1 + [H],81.6
ethynyl,C#CCOc1cccc(N)c1,C#C[CH]Oc1cccc(N)c1 + [H],86.0
acetyl,CC(=O)COc1cccc(N)c1,CC(=O)[CH]Oc1cccc(N)c1 + [H],86.4
cyano,N#CCOc1cccc(N)c1,N#C[CH]Oc1cccc(N)c1 + [H],88.3
carbamoyl,NC(=O)COc1cccc(N)c1,NC(=O)[CH]Oc1cccc(N)c1 + [H],90.5
methylthio,CSCOc1cccc(N)c1,CS[CH]Oc1cccc(N)c1 + [H],92.9
nitro,Nc1cccc(OC[N+](=O)[O-])c1,Nc1cccc(O[CH][N+](=O)[O-])c1 + [H],93.8
cyclopropyl,Nc1cccc(OCC2CC2)c1,Nc1cccc(O[CH]C2CC2)c1 + [H],94.5
acetamido,CC(=O)NCOc1cccc(N)c1,CC(=O)N[CH]Oc1cccc(N)c1 + [H],95.7
aminomethyl,NCCOc1cccc(N)c1,NC[CH]Oc1cccc(N)c1 + [H],96.5
chloro,Nc1cccc(OCCl)c1,Nc1cccc(O[CH]Cl)c1 + [H],96.8
bromo,Nc1cccc(OCBr)c1,Nc1cccc(O[CH]Br)c1 + [H],97.1

substituent,molecule,product,bond dissociation enthalpy (kcal/mol)
silyl,C#CCc1ccc([SiH3])o1,C#CCc1c[c]c([SiH3])o1 + [H],119.3
H,C#CCc1ccco1 (2-propargylfuran),C#CCc1c[c]co1 + [H],119.8
allyl,C#CCc1ccc(CC=C)o1,C#CCc1c[c]c(CC=C)o1 + [H],119.9
methylthio,C#CCc1ccc(SC)o1,C#CCc1c[c]c(SC)o1 + [H],120.2
cyano,C#CCc1ccc(C#N)o1,C#CCc1c[c]c(C#N)o1 + [H],120.3
chloro,C#CCc1ccc(Cl)o1,C#CCc1c[c]c(Cl)o1 + [H],121.1